**Computed binding of pairs of molecules (gas phase, best geometry found, against the relaxed molecules far apart, ±0.1 kcal/mol)**

pair	interaction energy (kcal/mol)	closest contact
hydrogen chloride (Cl) with fluoroform (FC(F)F)	-2.0	H···F 2.43 Å
CC(=O)[C@@H](C)F with ethylene (C=C)	-2.5	H···H 2.68 Å
thiophene (c1ccsc1) with dimethyl disulfide (CSSC)	-3.7	C···H 2.79 Å
O[C@@H]1O[C@@H]1Cl with fluoroform (FC(F)F)	-4.2	O···H 2.49 Å
methyl formate (COC=O) with naphthalene (c1ccc2ccccc2c1)	-4.4	H···C 2.87 Å
C/C=C/OC with methanol (CO)	-4.7	C···H 2.39 Å
COC(=S)CF with hydrogen cyanide (C#N)	-5.4	F···H 2.16 Å
CC[C@@](C)(N)O with methyl formate (COC=O)	-5.5	H···O 2.20 Å
N#CC=O with ethanol (CCO)	-6.4	C···O 2.64 Å
C=CCCl with acetamide (CC(N)=O)	-7.1	H···O 2.33 Å
COCC(=O)S with acetamide (CC(N)=O)	-9.3	H···O 1.87 Å
C#CO with dimethyl ether (COC)	-11.0	H···O 1.68 Å

7
Cl and FC(F)F, interaction energy -2.0 kcal/mol
Cl 1.611 -1.201 1.852
H 1.997 -0.475 0.876
F -1.350 -0.102 -1.608
C -0.732 0.290 -0.500
F 0.551 0.524 -0.800
F -1.275 1.432 -0.094
H -0.803 -0.468 0.274

19
CC(=O)[C@@H](C)F and C=C, interaction energy -2.5 kcal/mol
C 0.618 -1.657 0.791
C 0.497 -0.165 0.747
O -0.102 0.482 1.578
C 1.163 0.571 -0.406
C 2.207 1.544 0.089
F 1.755 -0.343 -1.270
H 0.174 -2.083 -0.109
H 0.116 -2.032 1.677
H 1.668 -1.948 0.792
H 0.378 1.081 -0.967
H 1.746 2.237 0.788
H 3.007 1.007 0.597
H 2.628 2.098 -0.746
C -2.554 0.490 -0.815
C -2.728 -0.755 -0.377
H -2.798 0.770 -1.830
H -2.169 1.260 -0.161
H -2.490 -1.026 0.642
H -3.119 -1.531 -1.020

19
c1ccsc1 and CSSC, interaction energy -3.7 kcal/mol
C -0.282 1.918 -1.625
C -1.355 1.024 -1.359
C -1.363 -0.046 -2.208
S -0.071 0.028 -3.328
C 0.497 1.501 -2.667
H -0.092 2.818 -1.061
H -2.077 1.163 -0.570
H -2.052 -0.872 -2.230
H 1.368 1.980 -3.080
C -0.335 -1.597 3.312
S -0.868 -0.360 2.106
S 0.879 0.555 1.624
C 1.518 -0.499 0.303
H -1.236 -2.109 3.648
H 0.336 -2.318 2.853
H 0.148 -1.114 4.156
H 2.454 -0.046 -0.023
H 1.715 -1.502 0.674
H 0.816 -0.525 -0.526